# Bond strengths, calculated (isolated molecules, 298.15 K, machine-learned potential, ±0.5 kcal/mol)

## COc1coc(OC)n1

{"bond": "C-O", "radicals_formed": "COc1coc([O])n1 + methyl radical, [CH3]", "bond_dissociation_enthalpy_kcal_per_mol": 47.6}
{"bond": "C-O", "radicals_formed": "methyl radical, [CH3] + COc1nc([O])co1", "bond_dissociation_enthalpy_kcal_per_mol": 55.1}
{"bond": "C-H", "radicals_formed": "[CH2]Oc1coc(OC)n1 + hydrogen atom, [H]", "bond_dissociation_enthalpy_kcal_per_mol": 98.3}
{"bond": "C-H", "radicals_formed": "[CH2]Oc1nc(OC)co1 + hydrogen atom, [H]", "bond_dissociation_enthalpy_kcal_per_mol": 100.0}
{"bond": "C-O", "radicals_formed": "methoxy radical, C[O] + COc1n[c]co1", "bond_dissociation_enthalpy_kcal_per_mol": 107.5}
{"bond": "C-O", "radicals_formed": "COc1co[c]n1 + methoxy radical, C[O]", "bond_dissociation_enthalpy_kcal_per_mol": 113.1}
{"bond": "C-H", "radicals_formed": "COc1[c]oc(OC)n1 + hydrogen atom, [H]", "bond_dissociation_enthalpy_kcal_per_mol": 117.7}

## CNC(=O)CP(=O)(O)O

{"bond": "C-C", "radicals_formed": "CN[C]=O + [CH2]P(=O)(O)O", "bond_dissociation_enthalpy_kcal_per_mol": 91.8}
{"bond": "C-P", "radicals_formed": "[CH2]C(=O)NC + O=[P](O)O", "bond_dissociation_enthalpy_kcal_per_mol": 92.6}
{"bond": "C-H", "radicals_formed": "[CH2]NC(=O)CP(=O)(O)O + hydrogen atom, [H]", "bond_dissociation_enthalpy_kcal_per_mol": 94.7}
{"bond": "C-H", "radicals_formed": "CNC(=O)[CH]P(=O)(O)O + hydrogen atom, [H]", "bond_dissociation_enthalpy_kcal_per_mol": 97.5}
{"bond": "C-N", "radicals_formed": "methyl radical, [CH3] + [NH]C(=O)CP(=O)(O)O", "bond_dissociation_enthalpy_kcal_per_mol": 98.9}
{"bond": "C-N", "radicals_formed": "C[NH] + O=[C]CP(=O)(O)O", "bond_dissociation_enthalpy_kcal_per_mol": 102.2}
{"bond": "N-H", "radicals_formed": "C[N]C(=O)CP(=O)(O)O + hydrogen atom, [H]", "bond_dissociation_enthalpy_kcal_per_mol": 110.3}
{"bond": "O-H", "radicals_formed": "CNC(=O)CP([O])(=O)O + hydrogen atom, [H]", "bond_dissociation_enthalpy_kcal_per_mol": 114.9}
{"bond": "O-P", "radicals_formed": "CNC(=O)C[P](=O)O + hydroxyl radical, [OH]", "bond_dissociation_enthalpy_kcal_per_mol": 121.7}

## CC(=O)NCC=CBr

{"bond": "C-N", "radicals_formed": "CC([NH])=O + [CH2]C=CBr", "bond_dissociation_enthalpy_kcal_per_mol": 79.5}
{"bond": "C-H", "radicals_formed": "CC(=O)N[CH]C=CBr + hydrogen atom, [H]", "bond_dissociation_enthalpy_kcal_per_mol": 80.0}
{"bond": "C-Br", "radicals_formed": "[CH]=CCNC(C)=O + bromine atom, [Br]", "bond_dissociation_enthalpy_kcal_per_mol": 80.6}
{"bond": "C-C", "radicals_formed": "methyl radical, [CH3] + O=[C]NCC=CBr", "bond_dissociation_enthalpy_kcal_per_mol": 88.8}
{"bond": "C-C", "radicals_formed": "[CH2]NC(C)=O + [CH]=CBr", "bond_dissociation_enthalpy_kcal_per_mol": 93.6}
{"bond": "C-N", "radicals_formed": "acetyl radical, C[C]=O + [NH]CC=CBr", "bond_dissociation_enthalpy_kcal_per_mol": 96.2}
{"bond": "C-H", "radicals_formed": "[CH2]C(=O)NCC=CBr + hydrogen atom, [H]", "bond_dissociation_enthalpy_kcal_per_mol": 98.5}
{"bond": "C-H", "radicals_formed": "CC(=O)NC[C]=CBr + hydrogen atom, [H]", "bond_dissociation_enthalpy_kcal_per_mol": 107.4}
{"bond": "N-H", "radicals_formed": "CC(=O)[N]CC=CBr + hydrogen atom, [H]", "bond_dissociation_enthalpy_kcal_per_mol": 107.6}
{"bond": "C-H", "radicals_formed": "CC(=O)NCC=[C]Br + hydrogen atom, [H]", "bond_dissociation_enthalpy_kcal_per_mol": 108.6}

## CNC1CNCO1

{"bond": "C-N", "radicals_formed": "methyl radical, [CH3] + [NH]C1CNCO1", "bond_dissociation_enthalpy_kcal_per_mol": 83.7}
{"bond": "C-N", "radicals_formed": "C[NH] + [CH]1CNCO1", "bond_dissociation_enthalpy_kcal_per_mol": 85.1}
{"bond": "N-H", "radicals_formed": "CNC1C[N]CO1 + hydrogen atom, [H]", "bond_dissociation_enthalpy_kcal_per_mol": 93.5}
{"bond": "C-H", "radicals_formed": "CNC1CN[CH]O1 + hydrogen atom, [H]", "bond_dissociation_enthalpy_kcal_per_mol": 94.1}
{"bond": "C-H", "radicals_formed": "[CH2]NC1CNCO1 + hydrogen atom, [H]", "bond_dissociation_enthalpy_kcal_per_mol": 94.3}
{"bond": "C-H", "radicals_formed": "CN[C]1CNCO1 + hydrogen atom, [H]", "bond_dissociation_enthalpy_kcal_per_mol": 94.7}
{"bond": "C-H", "radicals_formed": "CNC1[CH]NCO1 + hydrogen atom, [H]", "bond_dissociation_enthalpy_kcal_per_mol": 95.4}
{"bond": "N-H", "radicals_formed": "C[N]C1CNCO1 + hydrogen atom, [H]", "bond_dissociation_enthalpy_kcal_per_mol": 97.4}

## Nc1ccccc1CO

{"bond": "C-O", "radicals_formed": "[CH2]c1ccccc1N + hydroxyl radical, [OH]", "bond_dissociation_enthalpy_kcal_per_mol": 83.4}
{"bond": "C-H", "radicals_formed": "Nc1ccccc1[CH]O + hydrogen atom, [H]", "bond_dissociation_enthalpy_kcal_per_mol": 84.6}
{"bond": "N-H", "radicals_formed": "[NH]c1ccccc1CO + hydrogen atom, [H]", "bond_dissociation_enthalpy_kcal_per_mol": 90.3}
{"bond": "C-C", "radicals_formed": "Nc1[c]cccc1 + [CH2]O", "bond_dissociation_enthalpy_kcal_per_mol": 102.3}
{"bond": "O-H", "radicals_formed": "Nc1ccccc1C[O] + hydrogen atom, [H]", "bond_dissociation_enthalpy_kcal_per_mol": 106.3}
{"bond": "C-N", "radicals_formed": "amino radical, [NH2] + OCc1[c]cccc1", "bond_dissociation_enthalpy_kcal_per_mol": 106.8}
{"bond": "C-H", "radicals_formed": "Nc1ccc[c]c1CO + hydrogen atom, [H]", "bond_dissociation_enthalpy_kcal_per_mol": 112.4}
{"bond": "C-H", "radicals_formed": "Nc1c[c]ccc1CO + hydrogen atom, [H]", "bond_dissociation_enthalpy_kcal_per_mol": 112.5}
{"bond": "C-H", "radicals_formed": "Nc1[c]cccc1CO + hydrogen atom, [H]", "bond_dissociation_enthalpy_kcal_per_mol": 113.1}
{"bond": "C-H", "radicals_formed": "Nc1cc[c]cc1CO + hydrogen atom, [H]", "bond_dissociation_enthalpy_kcal_per_mol": 113.7}

## trifluoromethylcyclopentane, FC(F)(F)C1CCCC1

{"bond": "C-H", "radicals_formed": "FC(F)(F)C1C[CH]CC1 + hydrogen atom, [H]", "bond_dissociation_enthalpy_kcal_per_mol": 96.3}
{"bond": "C-H", "radicals_formed": "FC(F)(F)C1[CH]CCC1 + hydrogen atom, [H]", "bond_dissociation_enthalpy_kcal_per_mol": 96.7}
{"bond": "C-H", "radicals_formed": "FC(F)(F)[C]1CCCC1 + hydrogen atom, [H]", "bond_dissociation_enthalpy_kcal_per_mol": 96.9}
{"bond": "C-C", "radicals_formed": "F[C](F)F + [CH]1CCCC1", "bond_dissociation_enthalpy_kcal_per_mol": 98.2}
{"bond": "C-F", "radicals_formed": "fluorine atom, [F] + F[C](F)C1CCCC1", "bond_dissociation_enthalpy_kcal_per_mol": 127.9}